# Enthalpies of isomers, calculated (isolated molecules, 298.15 K)

## C5H8F3NO (±0.009 eV)

| isomer | enthalpy above the lowest of these (eV) |
| --- | --- |
| OCCC/N=C\C(F)(F)F | 0.133 |
| OCCC/N=C/C(F)(F)F | 0.000 |

## C15H10N6OS (±0.014 eV)

| isomer | enthalpy above the lowest of these (eV) |
| --- | --- |
| CSc1ccccc1/N=C/c1cnc(C#Cc2nnno2)cn1 | 0.000 |
| CSc1ccccc1/N=C\c1cnc(C#Cc2nnno2)cn1 | 0.223 |

## C7H12N4O2S2 (±0.03 eV)

| isomer | enthalpy above the lowest of these (eV) |
| --- | --- |
| O=S(=O)(Nc1nnns1)C1CCCCC1 | 0.000 |
| O=S(=O)(NC1CCCCC1)c1nnns1 | 0.454 |

## C13H22N6O (±0.013 eV)

| isomer | enthalpy above the lowest of these (eV) |
| --- | --- |
| O=C(Nc1cc[nH]n1)N[C@@H]1C[C@H]2NCCC[C@H]2CCN1 | 0.009 |
| O=C(Nc1cc[nH]n1)N[C@@H]1C[C@@H]2NCCC[C@@H]2CCN1 | 0.081 |
| O=C(Nc1cc[nH]n1)N[C@@H]1C[C@@H]2NCCC[C@H]2CCN1 | 0.061 |
| O=C(Nc1cc[nH]n1)N[C@@H]1C[C@H]2NCCC[C@@H]2CCN1 | 0.000 |